Geometry (computed, gas phase, Å, at the energy minimum)

CC(=O)OCNCC#N, C5H8N2O2

17
CC(=O)OCNCC#N C5H8N2O2
H 1.184 2.046 -1.116
N -0.292 1.926 0.300
C -0.854 1.173 1.404
H -1.493 1.825 1.998
C -1.662 0.005 0.997
H 1.627 1.176 0.382
H 0.664 -2.088 -2.220
H -0.044 0.819 2.039
H -1.003 2.193 -0.366
O 0.574 0.127 -1.052
H -0.668 -2.303 -1.082
O 1.303 -1.042 0.731
C 0.844 1.362 -0.347
N -2.308 -0.886 0.641
C 0.831 -1.017 -0.377
C 0.414 -2.214 -1.171
H 0.882 -3.101 -0.760

Rotational constants (GHz): 2.134, 1.552, 1.130

CC(=O)OCNCC=O, C5H9NO3

18
CC(=O)OCNCC=O C5H9NO3
C -0.844 -0.160 1.481
C -0.279 1.367 -0.260
O 0.850 1.456 0.162
C -0.783 2.019 -1.509
H -1.781 -0.287 2.012
H -1.760 2.465 -1.340
H 1.531 -2.437 0.971
H -0.141 0.422 2.071
O 0.331 -1.324 -1.572
N -0.289 -1.432 1.188
H 1.663 -0.704 1.197
O -1.237 0.632 0.323
H -0.071 2.764 -1.846
H 2.291 -1.250 -1.129
H -0.892 1.244 -2.267
C 1.245 -1.326 -0.784
C 1.072 -1.478 0.708
H -0.905 -1.971 0.595

Rotational constants (GHz): 2.258, 1.466, 1.160

CC(=O)OCNCS(C)(=O)=O, C5H11NO4S

22
CC(=O)OCNCS(C)(=O)=O C5H11NO4S
H 4.153 0.167 1.494
H 0.423 -0.286 -1.454
H -0.222 -0.950 1.095
C -2.296 0.260 -1.319
H 3.268 0.477 -0.030
H -0.328 1.883 -1.207
H -0.150 1.726 0.569
O -1.736 0.752 -0.200
C -0.364 1.208 -0.358
C -3.713 -0.164 -1.079
H 3.671 -1.206 0.460
H -4.158 -0.483 -2.015
H -4.279 0.658 -0.648
N 0.575 0.157 -0.561
O 2.004 -1.350 2.683
C 0.689 -0.803 0.508
O -1.708 0.168 -2.369
H 1.018 -1.769 0.130
O 1.570 1.039 2.145
H -3.726 -0.984 -0.363
C 3.405 -0.209 0.800
S 1.903 -0.292 1.720

Rotational constants (GHz): 2.400, 0.433, 0.419

CC(=O)OCNCc1ccccc1, C10H13NO2

26
CC(=O)OCNCc1ccccc1 C10H13NO2
H -1.327 1.222 -1.524
H 0.417 0.031 3.220
C -0.280 1.141 -1.257
C 0.342 -0.108 -1.264
H -2.241 -2.431 0.969
H -0.734 1.390 3.044
H 3.446 0.877 -0.298
H 2.324 3.086 -0.295
H -2.237 -0.907 -0.745
C 1.772 2.196 -0.562
C 0.427 2.285 -0.907
C -1.104 -0.245 1.742
O -2.249 0.031 1.472
H 0.231 -2.209 -1.654
H 0.520 1.096 1.819
H 2.179 -1.151 -0.904
N -1.586 -1.675 -0.820
C -0.438 -1.346 -1.655
H -0.801 -1.226 -2.677
C -0.168 0.626 2.523
C 1.687 -0.186 -0.913
H -0.071 3.245 -0.906
O -0.502 -1.373 1.338
C 2.402 0.956 -0.566
H -0.702 -3.111 0.362
C -1.308 -2.214 0.457

Rotational constants (GHz): 1.161, 0.709, 0.574

CC(C)(C)CNCC(F)(F)F, C7H14F3N

25
CC(C)(C)CNCC(F)(F)F C7H14F3N
H 1.505 -1.740 0.705
H -0.639 1.056 -0.646
H 1.509 0.262 -2.456
C 1.669 1.022 0.907
H -0.776 0.126 1.568
C -2.188 -0.998 0.656
C -0.238 0.064 -0.407
H -2.250 -1.704 -0.172
C 1.797 0.835 -1.573
H 1.188 2.001 0.861
F -3.132 0.660 -0.768
H 1.389 0.539 1.844
H -0.489 -0.590 -1.247
H 1.395 1.844 -1.677
N -0.838 -0.515 0.790
H 1.691 -1.826 -1.049
C 1.286 0.167 -0.299
F -3.195 1.021 1.354
C -3.251 0.059 0.422
C 1.903 -1.222 -0.166
H 2.748 1.180 0.931
H 2.987 -1.148 -0.062
H -2.480 -1.521 1.567
H 2.885 0.905 -1.557
F -4.476 -0.478 0.474

Rotational constants (GHz): 2.273, 0.485, 0.479

CC(C)(C)CNCC1CC1, C9H19N

29
CC(C)(C)CNCC1CC1 C9H19N
H 0.709 -3.182 -1.108
H 0.041 -0.540 -0.858
H 1.166 2.823 -1.834
C -0.846 -4.091 0.190
C -0.488 -1.594 0.772
H 0.385 1.258 -2.011
H -1.640 -4.814 0.087
C 1.323 2.939 0.856
H -1.052 -1.406 1.688
C 1.035 1.848 -1.363
H -2.183 -2.414 -0.341
H 2.012 1.363 -1.315
H -0.080 0.797 1.727
C -0.347 -3.409 -1.056
C 0.435 2.009 0.033
C -0.967 2.601 -0.073
H -0.803 -3.675 -1.996
H 1.416 0.316 0.932
H 1.373 3.926 0.395
C 0.384 0.657 0.746
N -0.396 -0.343 0.034
H -1.629 1.931 -0.617
H -0.122 -4.317 0.959
C -1.167 -2.647 -0.052
H -0.937 3.562 -0.590
H 0.502 -1.970 1.079
H 0.930 3.058 1.867
H 2.339 2.549 0.930
H -1.391 2.766 0.919

Rotational constants (GHz): 3.185, 0.511, 0.500